Vibrations (computed, isolated molecules, harmonic)

COC(Cc1cccs1)(OC)c1ccc(Cl)cc1, C14H15ClO2S

Frequencies (harmonic, cm-1): 23, 29, 47, 76, 86, 103, 130, 155, 165, 172, 189, 196, 260, 282, 305, 314, 358, 366, 390, 417, 455, 486, 506, 521, 573, 606, 639, 664, 677, 704, 709, 742, 763, 766, 839, 846, 848, 870, 880, 913, 971, 990, 1006, 1018, 1036, 1065, 1088, 1097, 1110, 1118, 1122, 1154, 1174, 1188, 1190, 1194, 1217, 1225, 1240, 1273, 1310, 1314, 1326, 1349, 1396, 1426, 1470, 1475, 1481, 1483, 1498, 1510, 1517, 1528, 1529, 1578, 1622, 1646, 3027, 3034, 3064, 3099, 3103, 3114, 3145, 3149, 3186, 3205, 3206, 3211, 3223, 3224, 3254
Zero-point energy: 163.3 kcal/mol
Entropy at 298.15 K (vibrations below 60 cm^-1 counted as 60): 563.1 J/(mol K)
Rotational constants (GHz): 0.450, 0.277, 0.199

CC/N=C\CN, C4H10N2

Frequencies (harmonic, cm-1): 37, 81, 209, 224, 275, 296, 385, 532, 621, 801, 819, 856, 882, 981, 1052, 1070, 1107, 1126, 1172, 1194, 1298, 1315, 1368, 1383, 1409, 1422, 1496, 1500, 1506, 1532, 1665, 1715, 2995, 3023, 3041, 3059, 3079, 3100, 3118, 3132, 3510, 3598
Zero-point energy: 90.0 kcal/mol
Entropy at 298.15 K (vibrations below 60 cm^-1 counted as 60): 355.7 J/(mol K)
Rotational constants (GHz): 8.300, 1.731, 1.596

C#CCN[C@H](C(=O)O)[S@](C)=O, C6H9NO3S

Frequencies (harmonic, cm-1): 38, 58, 83, 99, 139, 168, 201, 244, 272, 298, 317, 342, 360, 459, 526, 560, 637, 655, 674, 682, 686, 816, 834, 885, 912, 957, 967, 978, 986, 1097, 1109, 1148, 1216, 1240, 1312, 1335, 1336, 1372, 1422, 1461, 1473, 1490, 1524, 1836, 2175, 3051, 3052, 3058, 3110, 3160, 3164, 3379, 3460, 3504
Zero-point energy: 94.8 kcal/mol
Entropy at 298.15 K (vibrations below 60 cm^-1 counted as 60): 457.2 J/(mol K)
Rotational constants (GHz): 1.204, 0.796, 0.597